Conformers (calculated, gas phase, atoms numbered as in the SMILES, hydrogens last, ±0.1 kcal/mol)

**C#C[C@@]12CCC[C@]1(F)N[C@@H](NCc1ccccc1)C2**

conformer: shape, relative energy (kcal/mol)
1: N9-C10-N11-C12 -173°; C10-N11-C12-C13 179°; N11-C12-C13-C14 131°, 0.00
2: N9-C10-N11-C12 -62°; C10-N11-C12-C13 179°; N11-C12-C13-C14 -116°, 0.76
3: N9-C10-N11-C12 -166°; C10-N11-C12-C13 -66°; N11-C12-C13-C14 -63°, 0.83
4: N9-C10-N11-C12 74°; C10-N11-C12-C13 -173°; N11-C12-C13-C14 51°, 2.10
5: N9-C10-N11-C12 -60°; C10-N11-C12-C13 -65°; N11-C12-C13-C14 124°, 3.33

**C#C[C@@]12CCC[C@]1(F)N[C@H](NCc1ccccc1)C2**

1: N9-C10-N11-C12 81°; C10-N11-C12-C13 -60°; N11-C12-C13-C14 -74°, 0.00
2: N9-C10-N11-C12 167°; C10-N11-C12-C13 60°; N11-C12-C13-C14 67°, 0.15
3: N9-C10-N11-C12 -52°; C10-N11-C12-C13 164°; N11-C12-C13-C14 -119°, 1.20
4: N9-C10-N11-C12 90°; C10-N11-C12-C13 -70°; N11-C12-C13-C14 119°, 1.24
5: N9-C10-N11-C12 77°; C10-N11-C12-C13 173°; N11-C12-C13-C14 -112°, 2.39

**C#C[C@@]12CCC[C@@]13CCCC[C@H]3CCCCN2**

1: C6 on C7 axial; C3 on C7 equatorial; C13 on C12 axial, 0.00
2: C6 on C7 equatorial; C3 on C7 axial; C13 on C12 equatorial, 1.79
3: differs in other angles, 6.71
4: differs in other angles, 7.71

**C#C[C@@]12CCC[C@]13CCCC[C@@H]3CCCCN2**

1: C6 on C7 axial; C3 on C7 equatorial; C13 on C12 axial, 0.00
2: differs in other angles, 0.29
3: C6 on C7 axial; C3 on C7 equatorial; C13 on C12 axial, 4.06
4: differs in other angles, 4.44
5: differs in other angles, 4.93

**C#C[C@@]12CCC[C@@H]1[C@H](O[C@@]1(OCC)C[C@@H]3SCS[C@H]3CN1)C2**

1: C7-C8-O9-C10 134°; C8-O9-C10-O11 57°; O9-C10-O11-C12 61°; C10-O11-C12-C13 -162°; O9 on C10 axial; O11 on C10 equatorial; S16 on C15 equatorial; S18 on C19 equatorial, 0.00
2: C7-C8-O9-C10 167°; C8-O9-C10-O11 54°; O9-C10-O11-C12 171°; C10-O11-C12-C13 163°; O9 on C10 axial; O11 on C10 equatorial; S16 on C15 equatorial; S18 on C19 equatorial, 1.00
3: C7-C8-O9-C10 153°; C8-O9-C10-O11 -60°; O9-C10-O11-C12 176°; C10-O11-C12-C13 159°; O9 on C10 axial; O11 on C10 equatorial; S16 on C15 equatorial; S18 on C19 equatorial, 1.07
4: C7-C8-O9-C10 162°; C8-O9-C10-O11 -58°; O9-C10-O11-C12 177°; C10-O11-C12-C13 163°; O9 on C10 axial; O11 on C10 equatorial; S16 on C15 equatorial; S18 on C19 equatorial, 1.07
5: C7-C8-O9-C10 122°; C8-O9-C10-O11 60°; O9-C10-O11-C12 78°; C10-O11-C12-C13 -71°; O9 on C10 axial; O11 on C10 equatorial; S16 on C15 equatorial; S18 on C19 equatorial, 2.61

**C#C[C@@]12CCC[C@@H]1[C@H](O[C@]1(OCC)C[C@H]3SCS[C@@H]3CN1)C2**

1: C7-C8-O9-C10 99°; C8-O9-C10-O11 43°; O9-C10-O11-C12 -176°; C10-O11-C12-C13 -160°; O9 on C10 axial; O11 on C10 equatorial; S16 on C15 equatorial; S18 on C19 equatorial, 0.00
2: C7-C8-O9-C10 96°; C8-O9-C10-O11 -53°; O9-C10-O11-C12 156°; C10-O11-C12-C13 68°; O9 on C10 axial; O11 on C10 equatorial; S16 on C15 equatorial; S18 on C19 equatorial, 0.06
3: C7-C8-O9-C10 106°; C8-O9-C10-O11 56°; O9-C10-O11-C12 59°; C10-O11-C12-C13 -169°, 2.63
4: C7-C8-O9-C10 103°; C8-O9-C10-O11 -169°; O9-C10-O11-C12 -50°; C10-O11-C12-C13 -170°, 3.81
5: C7-C8-O9-C10 96°; C8-O9-C10-O11 -170°; O9-C10-O11-C12 59°; C10-O11-C12-C13 172°, 4.46